Computed isomers (gas phase, 298.15 K)

**C16H26N2 (±0.8 kcal/mol)**

isomer: ΔH relative to the lowest isomer listed (kcal/mol)
- C[C@H](c1ccccc1)[C@@H]1CCCCCC[C@@H]1NN: 29.5
- CC(C)c1ncccc1NC[C@H]1CC[C@@H]1C(C)C: 18.3
- CN(C)[C@H]1CC[C@H](CN)C[C@@H]1Cc1ccccc1: 9.3
- CC(C)[C@H]1CC[C@]23CCCC[C@H]2CN(C#N)[C@@H]3C1: 0.0

**C13H16ClFN6O2 (±0.3 kcal/mol)**

- CN([C@H]1C[C@H]1N)[C@H]1[C@@](F)(Cl)[C@]1(C=O)NC(=O)Nc1cncnc1: 2.8
- CN([C@H]1C[C@H]1N)[C@@H]1[C@](F)(Cl)[C@@]1(C=O)NC(=O)Nc1cncnc1: 2.4
- CN([C@H]1C[C@@H]1N)[C@H]1[C@](F)(Cl)[C@@]1(C=O)NC(=O)Nc1cncnc1: 0.1
- CN([C@H]1C[C@H]1N)[C@H]1[C@](F)(Cl)[C@@]1(C=O)NC(=O)Nc1cncnc1: 0.0

**C11H12O2 (±0.6 kcal/mol)**

- c1cc(C[C@H]2CO2)cc([C@H]2CO2)c1: 56.7
- O[C@H]1C[C@@H]1/C=C\Oc1ccccc1: 47.3
- CO/C=C/C=C\Oc1ccccc1: 43.5
- C=C(C)C(=O)COc1ccccc1: 25.1
- O=C(O)[C@H](c1ccccc1)C1CC1: 7.0
- C=CCc1ccc(CC(=O)O)cc1: 0.0